Bond dissociation enthalpy by substituent (calculated, isolated molecules, 298.15 K, from a machine-learned potential, ±0.02 eV)

substituent,molecule,product,bond dissociation enthalpy (eV)
dimethylphosphoryl,CP(C)(=O)CCCCN,CP(C)(=O)CC[CH]CN + [H],4.224
methylsulfonyl,CS(=O)(=O)CCCCN,CS(=O)(=O)CC[CH]CN + [H],4.234
phosphonooxy,NCCCCOP(=O)(O)O,NC[CH]CCOP(=O)(O)O + [H],4.246
nitroamino,NCCCCN[N+](=O)[O-],NC[CH]CCN[N+](=O)[O-] + [H],4.255
acetamido,CC(=O)NCCCCN,CC(=O)NCC[CH]CN + [H],4.256
methoxycarbonyl,COC(=O)CCCCN,COC(=O)CC[CH]CN + [H],4.282
nitro,NCCCC[N+](=O)[O-],NC[CH]CC[N+](=O)[O-] + [H],4.298
methylperoxy,COOCCCCN,COOCC[CH]CN + [H],4.299
H,CCCCN,CC[CH]CN + [H],4.300
tert-butyl,CC(C)(C)CCCCN,CC(C)(C)CC[CH]CN + [H],4.300
aminomethyl,NCCCCCN,NC[CH]CCCN + [H],4.302
dimethylamino,CN(C)CCCCN,CN(C)CC[CH]CN + [H],4.304
methylsulfonyloxy,CS(=O)(=O)OCCCCN,CS(=O)(=O)OCC[CH]CN + [H],4.304
isopropyl,CC(C)CCCCN,CC(C)CC[CH]CN + [H],4.306
ethyl,CCCCCCN,CCCC[CH]CN + [H],4.306
bromo,NCCCCBr,NC[CH]CCBr + [H],4.306
cyano,N#CCCCCN,N#CCC[CH]CN + [H],4.307
acetoxy,CC(=O)OCCCCN,CC(=O)OCC[CH]CN + [H],4.309
phenyl,NCCCCc1ccccc1,NC[CH]CCc1ccccc1 + [H],4.312
carboxy,NCCCCC(=O)O,NC[CH]CCC(=O)O + [H],4.313

substituent,molecule,product,bond dissociation enthalpy (eV)
dimethylamino,CN(C)c1ccc2cc(Br)oc2c1,CN(C)c1[c]cc2cc(Br)oc2c1 + [H],4.838
acetyl,CC(=O)c1ccc2cc(Br)oc2c1,CC(=O)c1[c]cc2cc(Br)oc2c1 + [H],4.875
isopropyl,CC(C)c1ccc2cc(Br)oc2c1,CC(C)c1[c]cc2cc(Br)oc2c1 + [H],4.881
cyclopropyl,Brc1cc2ccc(C3CC3)cc2o1,Brc1cc2c[c]c(C3CC3)cc2o1 + [H],4.885
phenyl,Brc1cc2ccc(-c3ccccc3)cc2o1,Brc1cc2c[c]c(-c3ccccc3)cc2o1 + [H],4.902
methylthio,CSc1ccc2cc(Br)oc2c1,CSc1[c]cc2cc(Br)oc2c1 + [H],4.907
mercapto,Sc1ccc2cc(Br)oc2c1,Sc1[c]cc2cc(Br)oc2c1 + [H],4.917
benzyl,Brc1cc2ccc(Cc3ccccc3)cc2o1,Brc1cc2c[c]c(Cc3ccccc3)cc2o1 + [H],4.918
hydroxymethyl,OCc1ccc2cc(Br)oc2c1,OCc1[c]cc2cc(Br)oc2c1 + [H],4.929
methoxy,COc1ccc2cc(Br)oc2c1,COc1[c]cc2cc(Br)oc2c1 + [H],4.929
hydroxy,Oc1ccc2cc(Br)oc2c1,Oc1[c]cc2cc(Br)oc2c1 + [H],4.936
formyl,O=Cc1ccc2cc(Br)oc2c1,O=Cc1[c]cc2cc(Br)oc2c1 + [H],4.942
acetoxy,CC(=O)Oc1ccc2cc(Br)oc2c1,CC(=O)Oc1[c]cc2cc(Br)oc2c1 + [H],4.960
ethynyl,C#Cc1ccc2cc(Br)oc2c1,C#Cc1[c]cc2cc(Br)oc2c1 + [H],4.966
bromo,Brc1ccc2cc(Br)oc2c1,Brc1[c]cc2cc(Br)oc2c1 + [H],4.966
trifluoromethyl,FC(F)(F)c1ccc2cc(Br)oc2c1,FC(F)(F)c1[c]cc2cc(Br)oc2c1 + [H],4.973
methylsulfonyl,CS(=O)(=O)c1ccc2cc(Br)oc2c1,CS(=O)(=O)c1[c]cc2cc(Br)oc2c1 + [H],4.985
chloro,Clc1ccc2cc(Br)oc2c1,Clc1[c]cc2cc(Br)oc2c1 + [H],4.986
cyano,N#Cc1ccc2cc(Br)oc2c1,N#Cc1[c]cc2cc(Br)oc2c1 + [H],4.989
fluoro,Fc1ccc2cc(Br)oc2c1,Fc1[c]cc2cc(Br)oc2c1 + [H],5.018

substituent,molecule,product,bond dissociation enthalpy (eV)
dimethylamino,CN(C)c1ccccc1F,CN(C)c1ccc[c]c1F + [H],4.889
cyclopropyl,Fc1ccccc1C1CC1,Fc1[c]cccc1C1CC1 + [H],4.962
amino,Nc1ccccc1F,Nc1ccc[c]c1F + [H],4.983
ethyl,CCc1ccccc1F,CCc1ccc[c]c1F + [H],4.986
methoxy,COc1ccccc1F,COc1ccc[c]c1F + [H],4.986
mercapto,Fc1ccccc1S,Fc1[c]cccc1S + [H],4.987
phenyl,Fc1ccccc1-c1ccccc1,Fc1[c]cccc1-c1ccccc1 + [H],4.989
bromo,Fc1ccccc1Br,Fc1[c]cccc1Br + [H],4.991
vinyl,C=Cc1ccccc1F,C=Cc1ccc[c]c1F + [H],4.996
acetamido,CC(=O)Nc1ccccc1F,CC(=O)Nc1ccc[c]c1F + [H],4.996
chloro,Fc1ccccc1Cl,Fc1[c]cccc1Cl + [H],4.996
acetyl,CC(=O)c1ccccc1F,CC(=O)c1ccc[c]c1F + [H],4.999
acetoxy,CC(=O)Oc1ccccc1F,CC(=O)Oc1ccc[c]c1F + [H],5.000
carbamoyl,NC(=O)c1ccccc1F,NC(=O)c1ccc[c]c1F + [H],5.000
methoxycarbonyl,COC(=O)c1ccccc1F,COC(=O)c1ccc[c]c1F + [H],5.002
ethynyl,C#Cc1ccccc1F,C#Cc1ccc[c]c1F + [H],5.004
carboxy,O=C(O)c1ccccc1F,O=C(O)c1ccc[c]c1F + [H],5.007
formyl,O=Cc1ccccc1F,O=Cc1ccc[c]c1F + [H],5.008
nitro,O=[N+]([O-])c1ccccc1F,O=[N+]([O-])c1ccc[c]c1F + [H],5.019
cyano,N#Cc1ccccc1F,N#Cc1ccc[c]c1F + [H],5.026